# Bond lengths and angles (computed, isolated molecules, atoms numbered as in the SMILES, hydrogens last)

## C[C@H]1CCc2cc(C#CN3CCCCC3)[nH]c21

bond	length (Å)
C1-C2	1.522
C2-C3	1.553
C3-C4	1.551
C4-C5	1.501
C5:C6	1.416
C6:C7	1.388
C7-C8	1.414
C8#C9	1.213
C9-N10	1.347
N10-C11	1.466
C11-C12	1.519
C12-C13	1.524
C13-C14	1.524
C14-C15	1.519
C7:N16	1.387
N16:C17	1.360
C17-C2	1.493
C17:C5	1.368
C15-N10	1.466
C1-H18	1.090
C1-H19	1.090
C1-H20	1.091
C2-H21	1.096
C3-H22	1.089
C3-H23	1.092
C4-H24	1.089
C4-H25	1.093
C6-H26	1.076
C11-H27	1.099
C11-H28	1.088
C12-H29	1.092
C12-H30	1.091
C13-H31	1.090
C13-H32	1.094
C14-H33	1.091
C14-H34	1.092
C15-H35	1.088
C15-H36	1.099
N16-H37	1.003

angle	value (degrees)
C1-C2-C3	113.4
C1-C2-C17	115.6
C3-C2-C17	99.4
C2-C3-C4	107.9
C3-C4-C5	101.6
C4-C5-C6	142.0
C4-C5-C17	110.2
C6-C5-C17	107.7
C5-C6-C7	106.7
C6-C7-C8	130.7
C6-C7-N16	107.9
C8-C7-N16	121.4
C7-C8-C9	178.7
C8-C9-N10	179.2

## C[C@H]1CCc2cc([C@H](O)OC(F)(F)F)ccc2[C@H]1C(F)F

bond	length (Å)
C1-C2	1.524
C2-C3	1.525
C3-C4	1.521
C4-C5	1.509
C5:C6	1.397
C6:C7	1.385
C7-C8	1.498
C8-O9	1.382
C8-O10	1.458
O10-C11	1.334
C11-F12	1.350
C11-F13	1.318
C11-F14	1.339
C7:C15	1.392
C15:C16	1.384
C16:C17	1.399
C17-C18	1.515
C18-C19	1.521
C19-F20	1.362
C19-F21	1.360
C18-C2	1.537
C17:C5	1.398
C1-H22	1.091
C1-H23	1.091
C1-H24	1.089
C2-H25	1.095
C3-H26	1.090
C3-H27	1.091
C4-H28	1.091
C4-H29	1.094
C6-H30	1.082
C8-H31	1.092
O9-H32	0.960
C15-H33	1.082
C16-H34	1.081
C18-H35	1.094
C19-H36	1.088

angle	value (degrees)
C1-C2-C3	111.5
C1-C2-C18	113.4
C3-C2-C18	110.9
C2-C3-C4	110.7
C3-C4-C5	113.7
C4-C5-C6	118.4
C4-C5-C17	122.3
C6-C5-C17	119.2
C5-C6-C7	121.1
C6-C7-C8	121.1
C6-C7-C15	119.7
C8-C7-C15	119.2
C7-C8-O9	110.3
C7-C8-O10	106.7

## C[C@H]1CCc2cc([C@@H](O)OC(F)(F)F)ccc2[C@H]1C(F)F

bond	length (Å)
C1-C2	1.528
C2-C3	1.525
C3-C4	1.520
C4-C5	1.509
C5:C6	1.396
C6:C7	1.387
C7-C8	1.509
C8-O9	1.385
C8-O10	1.439
O10-C11	1.343
C11-F12	1.340
C11-F13	1.330
C11-F14	1.322
C7:C15	1.393
C15:C16	1.387
C16:C17	1.400
C17-C18	1.524
C18-C19	1.517
C19-F20	1.364
C19-F21	1.361
C18-C2	1.537
C17:C5	1.402
C1-H22	1.091
C1-H23	1.090
C1-H24	1.089
C2-H25	1.090
C3-H26	1.093
C3-H27	1.091
C4-H28	1.091
C4-H29	1.093
C6-H30	1.081
C8-H31	1.089
O9-H32	0.962
C15-H33	1.081
C16-H34	1.079
C18-H35	1.095
C19-H36	1.090

angle	value (degrees)
C1-C2-C3	111.9
C1-C2-C18	112.8
C3-C2-C18	108.0
C2-C3-C4	111.0
C3-C4-C5	112.8
C4-C5-C6	117.8
C4-C5-C17	122.5
C6-C5-C17	119.7
C5-C6-C7	121.6
C6-C7-C8	122.1
C6-C7-C15	118.8
C8-C7-C15	119.1
C7-C8-O9	113.1
C7-C8-O10	106.8